Bond strengths (calculated, gas phase, 298.15 K, ±0.5 kcal/mol):

CC(C)c1cnc(C#N)cn1:

bond	radicals formed	bond dissociation enthalpy (kcal/mol)
C-C	[CH3] (methyl radical) + C[CH]c1cnc(C#N)cn1	75.6
C-H	C[C](C)c1cnc(C#N)cn1 + [H] (hydrogen atom)	84.7
C-C	C[CH]C (isopropyl radical) + N#Cc1cn[c]cn1	100.2
C-H	[CH2]C(C)c1cnc(C#N)cn1 + [H] (hydrogen atom)	102.6
C-H	CC(C)c1[c]nc(C#N)cn1 + [H] (hydrogen atom)	107.7
C-H	CC(C)c1cnc(C#N)[c]n1 + [H] (hydrogen atom)	108.1
C-C	CC(C)c1cn[c]cn1 + [C]#N	125.7

CS(=O)(=O)CC=N:

bond	radicals formed	bond dissociation enthalpy (kcal/mol)
C-S	C[S](=O)=O + [CH2]C=N	61.3
C-S	[CH3] (methyl radical) + N=CC[S](=O)=O	73.4
N-H	CS(=O)(=O)CC=[N] + [H] (hydrogen atom)	91.5
C-C	[CH2]S(C)(=O)=O + [CH]=N	91.8
C-H	CS(=O)(=O)[CH]C=N + [H] (hydrogen atom)	93.8
C-H	CS(=O)(=O)C[C]=N + [H] (hydrogen atom)	97.7
C-H	[CH2]S(=O)(=O)CC=N + [H] (hydrogen atom)	104.5

CN(C)CC(O)C1CC1:

bond	radicals formed	bond dissociation enthalpy (kcal/mol)
C-N	[CH3] (methyl radical) + C[N]CC(O)C1CC1	78.5
C-C	[CH2]N(C)C + O[CH]C1CC1	79.4
C-N	C[N]C + [CH2]C(O)C1CC1	82.2
C-H	CN(C)C[C](O)C1CC1 + [H] (hydrogen atom)	91.0
C-H	[CH2]N(C)CC(O)C1CC1 + [H] (hydrogen atom)	93.4
C-H	CN(C)[CH]C(O)C1CC1 + [H] (hydrogen atom)	93.7
C-C	CN(C)C[CH]O + [CH]1CC1	94.5
C-O	CN(C)C[CH]C1CC1 + [OH] (hydroxyl radical)	95.5
O-H	CN(C)CC([O])C1CC1 + [H] (hydrogen atom)	104.4
C-H	CN(C)CC(O)[C]1CC1 + [H] (hydrogen atom)	107.6
C-H	CN(C)CC(O)C1[CH]C1 + [H] (hydrogen atom)	109.0

O=C(O)Nc1ccc(F)cc1:

bond	radicals formed	bond dissociation enthalpy (kcal/mol)
C-N	O=[C]O + [NH]c1ccc(F)cc1	87.8
N-H	O=C(O)[N]c1ccc(F)cc1 + [H] (hydrogen atom)	98.1
C-O	O=[C]Nc1ccc(F)cc1 + [OH] (hydroxyl radical)	109.2
O-H	[O]C(=O)Nc1ccc(F)cc1 + [H] (hydrogen atom)	111.0
C-N	[NH]C(=O)O + Fc1cc[c]cc1	111.4
C-H	O=C(O)Nc1[c]cc(F)cc1 + [H] (hydrogen atom)	113.5
C-H	O=C(O)Nc1c[c]c(F)cc1 + [H] (hydrogen atom)	115.2
C-F	O=C(O)Nc1cc[c]cc1 + [F] (fluorine atom)	126.5

CSC=CCS:

bond	radicals formed	bond dissociation enthalpy (kcal/mol)
C-S	[CH2]C=CSC + [SH] (sulfanyl radical)	57.3
C-S	[CH3] (methyl radical) + [S]C=CCS	66.2
C-H	CSC=C[CH]S + [H] (hydrogen atom)	80.1
C-S	C[S] + [CH]=CCS	85.5
S-H	CSC=CC[S] + [H] (hydrogen atom)	87.7
C-H	[CH2]SC=CCS + [H] (hydrogen atom)	94.0
C-C	[CH]=CSC + [CH2]S	95.5
C-H	CS[C]=CCS + [H] (hydrogen atom)	103.2
C-H	CSC=[C]CS + [H] (hydrogen atom)	109.3

CC(=O)N1CCC(Cl)C1:

bond	radicals formed	bond dissociation enthalpy (kcal/mol)
C-Cl	CC(=O)N1C[CH]CC1 + [Cl] (chlorine atom)	84.2
C-C	[CH3] (methyl radical) + O=[C]N1CCC(Cl)C1	88.2
C-H	CC(=O)N1[CH]C(Cl)CC1 + [H] (hydrogen atom)	88.3
C-N	C[C]=O (acetyl radical) + ClC1CC[N]C1	90.1
C-H	CC(=O)N1[CH]CC(Cl)C1 + [H] (hydrogen atom)	92.1
C-H	CC(=O)N1CC[C](Cl)C1 + [H] (hydrogen atom)	97.5
C-H	CC(=O)N1C[CH]C(Cl)C1 + [H] (hydrogen atom)	98.4
C-H	[CH2]C(=O)N1CCC(Cl)C1 + [H] (hydrogen atom)	98.6